# Conformers (computed, isolated molecules, atoms numbered as in the SMILES, hydrogens last, ±0.1 kcal/mol)

## CO/C(CB(O)O)=N\C[SiH3]

conformer: shape | ΔE (kcal/mol)
1: C1-O2-C3-C4 2°; O2-C3-C4-B5 179°; C3-C4-B5-O6 -180°; C4-B5-O6-H16 -180°; C4-B5-O7-H17 0°; hydrogen bond O7-H···N8 1.81 Å | 0.00
2: C1-O2-C3-C4 -1°; O2-C3-C4-B5 -180°; C3-C4-B5-O6 -179°; C4-B5-O6-H16 180°; C4-B5-O7-H17 0°; hydrogen bond O7-H···N8 1.80 Å | 1.93
3: C1-O2-C3-C4 3°; O2-C3-C4-B5 179°; C3-C4-B5-O6 180°; C4-B5-O6-H16 0°; C4-B5-O7-H17 0°; hydrogen bond O7-H···N8 1.81 Å | 3.65

## CO/C(CB(O)O)=N/Cc1ccc(Cl)cc1

1: C1-O2-C3-C4 179°; O2-C3-C4-B5 -73°; C3-C4-B5-O6 -142°; C4-B5-O6-H22 -179°; C4-B5-O7-H23 0° | 0.00
2: C1-O2-C3-C4 -180°; O2-C3-C4-B5 62°; C3-C4-B5-O6 146°; C4-B5-O6-H22 177°; C4-B5-O7-H23 1° | 0.70
3: C1-O2-C3-C4 177°; O2-C3-C4-B5 -72°; C3-C4-B5-O6 136°; C4-B5-O6-H22 178°; C4-B5-O7-H23 -3° | 1.05

## CO/C(CB(O)O)=N\Cc1ccc(Cl)cc1

1: C1-O2-C3-C4 -2°; O2-C3-C4-B5 -178°; C3-C4-B5-O6 -2°; C4-B5-O6-H22 1°; C4-B5-O7-H23 180°; hydrogen bond O6-H···N8 1.80 Å | 0.00
2: C1-O2-C3-C4 -2°; O2-C3-C4-B5 180°; C3-C4-B5-O6 0°; C4-B5-O6-H22 1°; C4-B5-O7-H23 0°; hydrogen bond O6-H···N8 1.80 Å | 3.61
3: C1-O2-C3-C4 2°; O2-C3-C4-B5 179°; C3-C4-B5-O6 -91°; C4-B5-O6-H22 176°; C4-B5-O7-H23 -176° | 9.72

## CO/C(CB(O)O)=N/Cc1cccs1

1: C1-O2-C3-C4 178°; O2-C3-C4-B5 -68°; C3-C4-B5-O6 36°; C4-B5-O6-H20 -1°; C4-B5-O7-H21 -178° | 0.00
2: C1-O2-C3-C4 -178°; O2-C3-C4-B5 97°; C3-C4-B5-O6 11°; C4-B5-O6-H20 -1°; C4-B5-O7-H21 -179° | 1.90
3: C1-O2-C3-C4 177°; O2-C3-C4-B5 -72°; C3-C4-B5-O6 142°; C4-B5-O6-H20 -4°; C4-B5-O7-H21 -2° | 3.05
4: C1-O2-C3-C4 -179°; O2-C3-C4-B5 63°; C3-C4-B5-O6 147°; C4-B5-O6-H20 -2°; C4-B5-O7-H21 0° | 3.42
5: C1-O2-C3-C4 -175°; O2-C3-C4-B5 91°; C3-C4-B5-O6 -18°; C4-B5-O6-H20 175°; C4-B5-O7-H21 178° | 4.28

## CO/C(CB(O)O)=N\Cc1ccncc1

1: C1-O2-C3-C4 1°; O2-C3-C4-B5 -180°; C3-C4-B5-O6 3°; C4-B5-O6-H21 -1°; C4-B5-O7-H22 -180°; hydrogen bond O6-H···N8 1.81 Å | 0.00
2: C1-O2-C3-C4 -1°; O2-C3-C4-B5 -177°; C3-C4-B5-O6 0°; C4-B5-O6-H21 0°; C4-B5-O7-H22 0°; hydrogen bond O6-H···N8 1.82 Å | 3.75
3: C1-O2-C3-C4 -44°; O2-C3-C4-B5 -59°; C3-C4-B5-O6 16°; C4-B5-O6-H21 0°; C4-B5-O7-H22 -179° | 6.69

## CO/C(CBr)=N/CC(F)(F)F

1: C1-O2-C3-C4 179°; O2-C3-C4-Br5 -97°; C3-N6-C7-C8 101°; N6-C7-C8-F9 57° | 0.00
2: C1-O2-C3-C4 178°; O2-C3-C4-Br5 -97°; C3-N6-C7-C8 -140°; N6-C7-C8-F9 -59° | 0.63